Enthalpies of homolysis (calculated, gas phase, 298.15 K, some bonds left out, ±2 kJ/mol)

C#CCNC(=S)NCC(=O)O:

| bond | radicals formed | enthalpy of homolysis (kJ/mol) |
| --- | --- | --- |
| C-H | [C]#CCNC(=S)NCC(=O)O + [H] | 556.8 |
| C-C | [C]#C + [CH2]NC(=S)NCC(=O)O | 477.0 |
| O-H | C#CCNC(=S)NCC([O])=O + [H] | 471.3 |
| C-O | C#CCNC(=S)NC[C]=O + [OH] | 462.9 |
| N-H | C#CCNC(=S)[N]CC(=O)O + [H] | 409.6 |
| N-H | C#CC[N]C(=S)NCC(=O)O + [H] | 409.2 |
| C-N | C#CC[NH] + O=C(O)CN[C]=S | 378.0 |
| C-N | C#CCN[C]=S + [NH]CC(=O)O | 376.7 |
| C-C | C#CCNC(=S)N[CH2] + O=[C]O | 352.4 |
| C-H | C#C[CH]NC(=S)NCC(=O)O + [H] | 347.4 |
| C-H | C#CCNC(=S)N[CH]C(=O)O + [H] | 346.2 |
| C-N | C#CCNC([NH])=S + [CH2]C(=O)O | 318.0 |
| C-N | C#C[CH2] + [NH]C(=S)NCC(=O)O | 279.0 |

c1coc(-c2ccno2)c1:

| bond | radicals formed | enthalpy of homolysis (kJ/mol) |
| --- | --- | --- |
| C-C | [c]1ccco1 + [c]1ccno1 | 559.8 |
| C-H | [c]1cnoc1-c1ccco1 + [H] | 511.4 |
| C-H | [c]1ccoc1-c1ccno1 + [H] | 506.8 |
| C-H | [c]1ccc(-c2ccno2)o1 + [H] | 503.7 |
| C-H | [c]1coc(-c2ccno2)c1 + [H] | 503.5 |
| C-H | [c]1cc(-c2ccco2)on1 + [H] | 489.7 |

O=C(NCCc1ccccc1)c1cccc(O)c1:

| bond | radicals formed | enthalpy of homolysis (kJ/mol) |
| --- | --- | --- |
| C-H | O=C(NCCc1ccccc1)c1cc[c]c(O)c1 + [H] | 477.9 |
| C-H | O=C(NCCc1cc[c]cc1)c1cccc(O)c1 + [H] | 472.5 |
| C-H | O=C(NCCc1ccccc1)c1c[c]cc(O)c1 + [H] | 472.1 |
| C-H | O=C(NCCc1ccccc1)c1[c]c(O)ccc1 + [H] | 471.3 |
| C-H | O=C(NCCc1c[c]ccc1)c1cccc(O)c1 + [H] | 471.1 |
| C-H | O=C(NCCc1[c]cccc1)c1cccc(O)c1 + [H] | 470.7 |
| C-O | O=C(NCCc1ccccc1)c1c[c]ccc1 + [OH] | 469.1 |
| C-H | O=C(NCCc1ccccc1)c1[c]ccc(O)c1 + [H] | 468.8 |
| N-H | O=C([N]CCc1ccccc1)c1cccc(O)c1 + [H] | 452.7 |
| C-C | [CH2]CNC(=O)c1cccc(O)c1 + [c]1ccccc1 | 440.6 |
| C-C | O=[C]NCCc1ccccc1 + Oc1c[c]ccc1 | 428.4 |
| C-N | O=[C]c1cccc(O)c1 + [NH]CCc1ccccc1 | 411.4 |
| C-N | [NH]C(=O)c1cccc(O)c1 + [CH2]Cc1ccccc1 | 406.3 |
| C-H | O=C(N[CH]Cc1ccccc1)c1cccc(O)c1 + [H] | 392.0 |
| C-H | O=C(NC[CH]c1ccccc1)c1cccc(O)c1 + [H] | 378.2 |
| O-H | [O]c1cccc(C(=O)NCCc2ccccc2)c1 + [H] | 370.8 |
| C-C | [CH2]NC(=O)c1cccc(O)c1 + [CH2]c1ccccc1 | 303.9 |

COC(=O)C(C)CO:

| bond | radicals formed | enthalpy of homolysis (kJ/mol) |
| --- | --- | --- |
| O-H | COC(=O)C(C)C[O] + [H] | 448.5 |
| C-H | [CH2]C(CO)C(=O)OC + [H] | 427.1 |
| C-H | [CH2]OC(=O)C(C)CO + [H] | 424.2 |
| C-O | C[O] + CC([C]=O)CO | 423.0 |
| C-O | [CH2]C(C)C(=O)OC + [OH] | 404.9 |
| C-H | COC(=O)C(C)[CH]O + [H] | 397.9 |
| C-C | CO[C]=O + C[CH]CO | 395.0 |
| C-H | COC(=O)[C](C)CO + [H] | 386.8 |
| C-O | [CH3] + CC(CO)C([O])=O | 372.5 |
| C-C | COC(=O)[CH]CO + [CH3] | 356.3 |
| C-C | C[CH]C(=O)OC + [CH2]O | 340.0 |

CSCS(=O)(=O)NCC1CC1:

| bond | radicals formed | enthalpy of homolysis (kJ/mol) |
| --- | --- | --- |
| C-H | CSCS(=O)(=O)NCC1[CH]C1 + [H] | 457.3 |
| C-H | CSCS(=O)(=O)NC[C]1CC1 + [H] | 445.4 |
| N-H | CSCS(=O)(=O)[N]CC1CC1 + [H] | 427.8 |
| C-H | [CH2]SCS(=O)(=O)NCC1CC1 + [H] | 400.6 |
| C-C | [CH2]NS(=O)(=O)CSC + [CH]1CC1 | 396.7 |
| C-H | CS[CH]S(=O)(=O)NCC1CC1 + [H] | 394.5 |
| C-H | CSCS(=O)(=O)N[CH]C1CC1 + [H] | 392.0 |
| C-N | CSCS([NH])(=O)=O + [CH2]C1CC1 | 376.7 |
| C-S | [CH3] + O=S(=O)(C[S])NCC1CC1 | 319.6 |
| C-S | C[S] + [CH2]S(=O)(=O)NCC1CC1 | 318.3 |
| N-S | CSC[S](=O)=O + [NH]CC1CC1 | 317.3 |
| C-S | [CH2]SC + O=[S](=O)NCC1CC1 | 281.3 |

C=CC1CN(OC(C)=O)CCO1:

| bond | radicals formed | enthalpy of homolysis (kJ/mol) |
| --- | --- | --- |
| C-H | [CH]=CC1CN(OC(C)=O)CCO1 + [H] | 464.2 |
| C-H | C=[C]C1CN(OC(C)=O)CCO1 + [H] | 456.4 |
| C-C | [CH]=C + CC(=O)ON1C[CH]OCC1 | 411.5 |
| C-H | [CH2]C(=O)ON1CCOC(C=C)C1 + [H] | 408.6 |
| C-H | C=CC1CN(OC(C)=O)C[CH]O1 + [H] | 404.6 |
| C-H | C=CC1[CH]N(OC(C)=O)CCO1 + [H] | 402.8 |
| C-H | C=CC1CN(OC(C)=O)[CH]CO1 + [H] | 401.5 |
| C-C | C=CC1CN(O[C]=O)CCO1 + [CH3] | 382.4 |
| C-H | C=C[C]1CN(OC(C)=O)CCO1 + [H] | 344.0 |
| C-O | C=CC1CN([O])CCO1 + C[C]=O | 276.9 |
| N-O | C=CC1C[N]CCO1 + CC([O])=O | 223.8 |

COB(OC#N)c1occ(C(C)(C)C)c1C#N:

| bond | radicals formed | enthalpy of homolysis (kJ/mol) |
| --- | --- | --- |
| B-O | C[O] + CC(C)(C)c1coc([B]OC#N)c1C#N | 589.6 |
| C-C | COB(OC#N)c1[c]c(C(C)(C)C)co1 + [C]#N | 576.6 |
| C-B | CO[B]OC#N + CC(C)(C)c1co[c]c1C#N | 542.5 |
| C-H | COB(OC#N)c1o[c]c(C(C)(C)C)c1C#N + [H] | 502.2 |
| C-O | COB([O])c1occ(C(C)(C)C)c1C#N + [C]#N | 483.9 |
| B-O | CO[B]c1occ(C(C)(C)C)c1C#N + N#C[O] | 481.4 |
| C-C | COB(OC#N)c1oc[c]c1C#N + C[C](C)C | 464.4 |
| C-H | [CH2]C(C)(C)c1coc(B(OC)OC#N)c1C#N + [H] | 431.2 |
| C-H | [CH2]OB(OC#N)c1occ(C(C)(C)C)c1C#N + [H] | 415.9 |
| C-O | [CH3] + CC(C)(C)c1coc(B([O])OC#N)c1C#N | 398.7 |
| C-C | COB(OC#N)c1occ([C](C)C)c1C#N + [CH3] | 333.0 |

C=CC(OCC=CCF)C(=C)C:

| bond | radicals formed | enthalpy of homolysis (kJ/mol) |
| --- | --- | --- |
| C-H | [CH]=C(C)C(C=C)OCC=CCF + [H] | 467.8 |
| C-H | [CH]=CC(OCC=CCF)C(=C)C + [H] | 467.1 |
| C-H | C=[C]C(OCC=CCF)C(=C)C + [H] | 460.1 |
| C-H | C=CC(OCC=[C]CF)C(=C)C + [H] | 460.0 |
| C-H | C=CC(OC[C]=CCF)C(=C)C + [H] | 459.7 |
| C-C | [CH]=CCOC(C=C)C(=C)C + [CH2]F | 430.5 |
| C-C | C=[C]C(C=C)OCC=CCF + [CH3] | 427.5 |
| C-C | [CH2]OC(C=C)C(=C)C + [CH]=CCF | 412.7 |
| C-F | [CH2]C=CCOC(C=C)C(=C)C + [F] | 405.5 |
| C-H | [CH2]C(=C)C(C=C)OCC=CCF + [H] | 373.5 |
| C-H | C=CC(OCC=C[CH]F)C(=C)C + [H] | 355.4 |
| C-H | C=CC(O[CH]C=CCF)C(=C)C + [H] | 339.7 |
| C-C | C=C[CH]OCC=CCF + C=[C]C | 335.9 |
| C-H | C=C[C](OCC=CCF)C(=C)C + [H] | 319.4 |
| C-O | C=CC([O])C(=C)C + [CH2]C=CCF | 304.2 |
| C-O | C=C[CH]C(=C)C + [O]CC=CCF | 264.8 |